Distorted molecules: calculated positions (Å) and forces (kcal/mol/Å, ±0.2); atoms in the order of the SMILES, hydrogens last

**OC[C@@H](Cl)CF**

Energy above the relaxed shape: 75.8 kcal/mol

atom x y z Fx Fy Fz
O1 0.274 -0.860 -1.591 121.0 43.6 -9.5
C2 0.155 0.475 -1.304 92.4 -110.9 203.5
C3 -0.292 0.557 0.276 -89.0 6.6 -17.3
Cl4 -2.031 -0.311 0.147 0.5 17.3 4.4
C5 0.187 -0.471 1.290 141.4 92.3 -140.2
F6 1.616 0.159 1.490 -19.4 -8.5 1.7
H7 -0.492 -1.262 -1.722 -124.6 -56.0 -18.9
H8 1.121 0.756 -0.988 39.7 24.8 -31.6
H9 -0.387 1.070 -1.799 -91.2 97.8 -96.0
H10 -0.512 1.675 0.681 17.1 -66.4 -18.4
H11 -0.103 -0.284 2.179 -67.6 4.3 134.3
H12 0.607 -1.349 0.923 -20.3 -44.9 -12.0

Bond to hydrogen, length, relaxed length, force on H away from its neighbour:
O1–H7 0.875 0.962 137.6
C2–H8 1.055 1.088 33.5
C2–H9 0.945 1.093 164.2
C3–H10 1.209 1.088 -70.7
C5–H11 0.954 1.087 146.6
C5–H12 1.040 1.087 33.9

**C=C[C@@H](S/C=C/COC)[N+](=O)[O-]**

Energy above the relaxed shape: 109.0 kcal/mol

atom x y z Fx Fy Fz
C1 -1.878 2.098 3.702 99.7 0.6 134.7
C2 -0.776 1.359 3.524 20.3 -60.7 -79.6
C3 -0.664 0.611 1.983 -57.7 101.8 73.4
S4 0.809 1.185 1.275 14.8 -7.9 -53.3
C5 0.625 0.439 -0.418 87.9 -9.5 87.1
C6 1.606 -0.344 -0.912 -81.8 91.2 85.4
C7 1.365 -0.834 -2.142 90.8 48.6 -193.0
O8 0.311 -0.580 -2.945 -80.2 99.9 117.9
C9 0.104 -1.115 -4.119 86.5 -78.9 -60.3
N10 -0.767 -0.763 2.208 80.4 -79.6 -8.6
O11 -1.342 -1.403 1.314 -1.0 -2.1 35.2
O12 0.084 -1.223 3.057 -60.9 5.9 -34.8
H13 -1.830 2.560 4.784 -22.0 -14.0 -53.0
H14 -2.598 2.312 3.029 -47.4 13.6 -46.6
H15 0.114 0.895 4.110 -46.8 36.9 -8.3
H16 -1.570 0.930 1.438 13.0 -5.0 1.5
H17 -0.229 0.505 -0.924 -81.8 17.0 -36.9
H18 2.476 -0.349 -0.374 52.0 -19.8 16.7
H19 1.535 -1.753 -2.335 32.4 -166.1 2.6
H20 2.381 -0.528 -2.918 -37.8 -0.9 41.6
H21 0.933 -0.684 -4.779 -25.3 -15.8 -3.2
H22 -0.869 -0.871 -4.487 -11.1 -3.7 -3.7
H23 0.360 -2.291 -4.041 -24.0 48.5 -14.9

Bond to hydrogen, length, relaxed length, force on H away from its neighbour:
C1–H13 1.177 1.081 -55.1
C1–H14 1.009 1.081 67.8
C2–H15 1.162 1.082 -54.8
C3–H16 1.104 1.086 -12.8
C5–H17 0.995 1.082 90.1
C6–H18 1.023 1.083 53.1
C7–H19 0.954 1.099 165.2
C7–H20 1.315 1.098 -54.0
C9–H21 1.144 1.094 -22.4
C9–H22 1.068 1.087 10.5
C9–H23 1.206 1.094 -53.3

**C=C[C@@H](C=O)/C=C\CCl**

Energy above the relaxed shape: 57.7 kcal/mol

atom x y z Fx Fy Fz
C1 0.755 -1.192 -1.821 -74.1 -108.1 -158.1
C2 1.175 -0.445 -0.900 30.9 114.8 66.1
C3 0.525 -0.402 0.521 22.5 -81.6 -31.2
C4 1.686 -1.101 1.302 -132.5 -39.3 -70.5
O5 2.315 -0.564 2.075 109.4 76.1 107.7
C6 0.049 0.873 0.968 92.5 72.0 59.1
C7 -0.998 1.564 0.569 48.3 75.6 102.0
C8 -1.928 0.984 -0.226 -113.6 -74.4 -83.8
Cl9 -3.499 0.533 0.692 9.7 7.7 -0.4
H10 -0.082 -2.003 -1.692 37.5 38.0 2.0
H11 1.008 -1.106 -3.009 -1.1 -3.4 74.8
H12 1.936 0.388 -1.200 -31.0 -34.7 25.0
H13 -0.321 -1.135 0.627 16.7 6.9 -17.6
H14 1.677 -2.182 1.186 8.2 -14.8 -14.1
H15 0.829 1.423 1.655 -36.4 -23.3 -27.1
H16 -1.207 2.641 1.088 9.6 -64.2 -36.4
H17 -1.834 0.009 -0.820 22.3 34.9 27.5
H18 -2.267 1.696 -0.922 -18.8 17.6 -24.8

Bond to hydrogen, length, relaxed length, force on H away from its neighbour:
C1–H10 1.173 1.083 -52.8
C1–H11 1.218 1.079 -73.4
C2–H12 1.167 1.083 -51.4
C3–H13 1.124 1.094 -18.7
C4–H14 1.087 1.104 16.2
C6–H15 1.176 1.081 -50.9
C7–H16 1.214 1.083 -74.2
C8–H17 1.146 1.084 -42.1
C8–H18 1.052 1.086 34.4

**CC(=O)N[C@@H](CF)C(=O)O**

Energy above the relaxed shape: 206.3 kcal/mol

atom x y z Fx Fy Fz
C1 -0.775 -1.875 -2.109 -85.5 142.5 171.8
C2 0.032 -0.921 -0.887 218.9 -467.2 -195.6
O3 1.111 -1.584 -0.485 -50.9 44.4 -34.8
N4 -0.343 -0.035 -0.283 -158.2 316.1 131.4
C5 0.525 0.717 0.562 -5.3 83.9 51.7
C6 0.112 2.294 0.420 -86.3 -162.9 379.6
F7 -1.270 2.162 0.377 -7.9 31.0 8.7
C8 0.353 0.281 2.129 84.6 -300.0 -423.2
O9 0.333 0.926 2.957 -28.1 242.3 348.6
O10 0.718 -1.120 2.049 -94.8 186.5 442.4
H11 -0.138 -2.399 -2.624 75.3 -51.9 -71.2
H12 -1.436 -1.068 -2.364 -5.7 -1.9 -52.1
H13 -1.457 -2.415 -1.446 12.4 -16.0 -4.9
H14 -1.131 0.428 -0.726 -3.8 13.3 21.6
H15 1.579 0.590 0.247 -14.8 -7.8 9.1
H16 0.539 3.005 1.349 -34.9 -50.1 -55.1
H17 0.381 2.578 -0.335 119.1 136.0 -338.4
H18 0.846 -1.410 1.332 65.7 -138.2 -389.5

Bond to hydrogen, length, relaxed length, force on H away from its neighbour:
C1–H11 0.972 1.087 115.0
C1–H12 1.074 1.087 14.5
C1–H13 1.094 1.089 -2.8
N4–H14 1.016 1.005 -0.4
C5–H15 1.107 1.094 -15.8
C6–H16 1.245 1.086 -81.7
C6–H17 0.850 1.088 383.6
O10–H18 0.784 0.982 418.1